Geometry of CC[C@]1(Cl)CC[C@@]2([C@H](N)O)NC[C@](C)(S(C)(=O)=O)[C@H]2C1, C13H25ClN2O3S (calculated, isolated molecules, Å, at the energy minimum)

Rotational constants (GHz): 0.381, 0.256, 0.204

45
CC[C@]1(Cl)CC[C@@]2([C@H](N)O)NC[C@](C)(S(C)(=O)=O)[C@H]2C1 C13H25ClN2O3S
H -1.7579 1.8357 -1.1290
C 1.4818 0.3711 4.0067
H 2.1092 -0.3156 4.5705
H 1.8521 2.4118 -1.8870
H 0.6141 -0.8563 0.0214
H -0.8056 2.0074 -2.5965
C -1.7240 0.0663 -2.3540
H 2.1979 1.4960 0.9316
C 1.3286 0.5810 -1.9880
C -1.5056 -0.5871 0.0692
H -1.8152 -3.8107 -0.5592
H -2.2467 0.1749 0.3091
C 0.2458 0.7078 1.4713
O 1.8731 1.7401 -2.5853
C -0.8237 -3.4133 -0.7699
C 0.2129 1.0153 -0.9857
H -1.1956 -0.2802 -3.2426
H 0.1106 -1.8509 -1.9013
N 2.2968 -0.3133 -1.4041
H -0.6592 1.8368 3.0821
H 0.8693 0.0340 -2.8109
O 2.3835 -0.7606 1.8655
H -1.6264 0.4512 2.5515
H 1.1555 2.6997 1.6934
C -0.0859 -0.0289 0.1390
S 1.1233 -0.4793 2.4972
H -1.5360 1.9091 1.5616
H -2.7273 0.3341 -2.6769
H -0.3659 -3.1159 0.1735
H -1.2412 -2.6037 -2.7269
H -1.6238 -1.3905 0.7944
H 2.0332 1.2819 3.7866
H -0.2180 -4.2156 -1.1874
Cl -3.5100 -1.7163 -1.3108
H -0.0981 2.8807 -0.2021
H 3.0494 -0.4597 -2.0627
C 1.1703 1.8489 1.0130
O 0.2239 -1.5572 2.7984
C -1.8001 -1.0949 -1.3367
C -1.0510 1.3206 -1.7857
N 0.6807 2.2427 -0.3032
H 0.5643 0.5740 4.5493
H 2.7029 0.0337 -0.5445
C -0.9675 1.2496 2.2179
C -0.8943 -2.2543 -1.7526